# Calculated geometry and vibrations (gas phase, Å, at the energy minimum)

## C=C[C@@H](O/C=C\C(C)(C)C)OC(C)=O, C11H18O3

Frequencies (harmonic, cm-1): 14, 25, 50, 72, 78, 84, 92, 114, 192, 224, 228, 262, 270, 282, 294, 304, 345, 370, 390, 401, 450, 513, 573, 575, 613, 644, 666, 707, 744, 796, 920, 932, 938, 949, 953, 962, 964, 969, 1006, 1018, 1036, 1050, 1057, 1070, 1073, 1114, 1190, 1246, 1248, 1271, 1281, 1308, 1318, 1367, 1395, 1397, 1403, 1414, 1424, 1448, 1460, 1479, 1484, 1487, 1493, 1495, 1507, 1511, 1527, 1704, 1714, 1804, 3025, 3027, 3031, 3067, 3069, 3098, 3101, 3104, 3109, 3126, 3130, 3142, 3164, 3166, 3184, 3186, 3193, 3261
Zero-point energy: 7.436 eV
Entropy at 298.15 K (vibrations below 60 cm^-1 counted as 60): 544.6 J/(mol K)
Rotational constants (GHz): 0.916, 0.426, 0.341

32
C11H18O3
C 1.3119 -0.2051 -1.8244
O -0.1461 0.3998 0.9201
H -1.4245 -4.2216 1.8901
C 0.4953 1.6206 -3.3096
H -0.0900 0.9086 -3.8929
H 0.1698 -0.8342 3.9914
H 1.5830 1.8783 -0.0472
H 0.0057 2.5934 -3.3684
H 1.4803 1.7074 -3.7689
C 0.6200 1.1612 -1.8577
O -2.8886 -1.5814 1.3333
H 0.9935 3.1641 -1.1058
C 1.4628 2.1803 -1.0857
O -0.6624 -1.7118 1.7072
H -0.9743 -3.7983 0.2456
C 0.3566 -0.1691 3.1586
C -1.8685 -2.2180 1.3513
C -1.0971 0.6940 -0.0294
H 2.4528 2.2638 -1.5378
C -0.6031 -0.3111 2.0232
H -2.1231 0.6207 0.3070
H 1.4131 -0.5669 -0.8028
H 2.0102 0.7663 4.0430
C -0.7699 1.0589 -1.2676
C -1.7402 -3.6697 1.0068
H -1.6090 1.3033 -1.9072
H -2.6947 -4.0436 0.6554
C 1.3582 0.7038 3.1847
H 0.7389 -0.9375 -2.3942
H -1.6106 0.0083 2.2955
H 2.3069 -0.1311 -2.2670
H 1.5432 1.3668 2.3532

## C1CC[C@@H]2O[C@@H]3CNCC[C@@H]3C[C@H]2C1, C12H21NO

Frequencies (harmonic, cm-1): 68, 88, 145, 174, 202, 228, 268, 309, 321, 344, 361, 384, 430, 455, 512, 526, 535, 597, 629, 705, 776, 789, 805, 835, 849, 865, 884, 903, 931, 962, 965, 984, 1008, 1023, 1038, 1058, 1068, 1075, 1099, 1118, 1132, 1141, 1154, 1161, 1172, 1195, 1204, 1233, 1239, 1258, 1279, 1282, 1301, 1312, 1325, 1333, 1344, 1349, 1353, 1368, 1375, 1377, 1380, 1385, 1391, 1397, 1408, 1420, 1422, 1485, 1491, 1493, 1493, 1496, 1497, 1499, 1508, 1512, 2928, 2963, 2999, 3005, 3013, 3017, 3020, 3025, 3033, 3035, 3044, 3051, 3056, 3065, 3074, 3077, 3081, 3092, 3096, 3108, 3534
Zero-point energy: 8.790 eV
Entropy at 298.15 K (vibrations below 60 cm^-1 counted as 60): 443.3 J/(mol K)
Rotational constants (GHz): 1.661, 0.424, 0.373

35
C12H21NO
H 3.0874 -0.3928 -0.4105
C -2.6839 -1.0849 0.9230
H 2.0005 -0.1786 -4.0318
H -0.0118 -1.2900 -3.0240
C 0.9629 0.1728 1.2405
H -0.4928 -0.4905 2.6530
H -1.5127 1.5388 0.6488
C 2.5698 0.5317 -0.6895
H -2.6602 1.0913 3.4069
N -3.1188 -0.5227 2.1913
H -0.7274 -2.0667 0.8970
H -2.7428 -1.0718 2.9518
C -0.4912 -0.0575 1.6468
C 2.6823 0.7406 -2.1964
O -0.9589 -0.7441 -0.6558
C 1.1129 0.4326 -0.2519
H 0.6042 1.3676 -0.5134
H 1.5460 -0.7216 1.4873
C 1.9509 -0.3613 -2.9578
H -3.1194 -0.4886 0.1194
H -0.8519 2.0070 2.2071
C 0.4106 -0.6797 -1.0175
H 2.2452 1.7089 -2.4570
C 0.4949 -0.4702 -2.5141
H -3.0779 -2.0951 0.8253
H 0.8935 -1.6369 -0.7568
H 3.7305 0.7745 -2.4970
C -1.3531 1.1976 1.6732
C -1.1593 -1.0728 0.7130
H 1.3873 0.9970 1.8194
H 3.0628 1.3429 -0.1490
H -0.0428 0.4491 -2.7611
H 2.4545 -1.3156 -2.7770
H -3.4855 1.5130 1.9175
C -2.7058 0.8760 2.3393

## C1CC[C@@H]2O[C@@H]3CNCC[C@H]3C[C@H]2C1, C12H21NO

Frequencies (harmonic, cm-1): 78, 92, 179, 193, 196, 237, 316, 326, 345, 348, 355, 371, 420, 451, 476, 508, 521, 569, 605, 632, 787, 791, 802, 849, 865, 880, 900, 903, 939, 962, 964, 979, 1008, 1055, 1062, 1065, 1085, 1088, 1114, 1124, 1130, 1136, 1148, 1162, 1182, 1189, 1207, 1223, 1238, 1264, 1277, 1285, 1291, 1319, 1324, 1331, 1337, 1350, 1355, 1368, 1375, 1378, 1384, 1390, 1393, 1400, 1406, 1414, 1425, 1481, 1487, 1490, 1493, 1495, 1497, 1498, 1503, 1509, 2923, 2929, 2994, 2997, 3003, 3010, 3013, 3020, 3025, 3026, 3036, 3039, 3054, 3062, 3066, 3077, 3082, 3091, 3092, 3103, 3510
Zero-point energy: 8.786 eV
Entropy at 298.15 K (vibrations below 60 cm^-1 counted as 60): 439.1 J/(mol K)
Rotational constants (GHz): 1.747, 0.403, 0.341

35
C12H21NO
H 1.6882 1.0754 -0.4305
H -0.6558 -3.3215 0.0370
C 0.1018 0.1871 -1.5125
H -1.1541 1.4746 0.5916
H 1.0581 -0.4029 1.5229
C -1.0801 -2.8091 2.1054
H -0.4516 0.3658 3.3525
C -0.0980 1.2196 0.7402
H 0.3117 1.9536 1.4394
H 0.9302 3.4232 -0.6829
H -0.1978 1.6616 -3.8072
C -0.6532 -1.7834 3.1519
H -2.1511 -2.6975 1.9114
H -0.5539 2.8727 -1.4515
H 1.8840 -0.0383 -2.6651
H 2.2810 2.4499 -2.5019
C 1.2069 2.5820 -2.6602
H -1.8440 -0.1465 2.4148
C -0.7883 -0.3630 2.6121
H -1.5322 -1.0136 0.0793
C -0.4665 -1.2074 0.2886
H 0.3906 -1.9627 3.4258
N 0.7575 1.4893 -3.5181
C 0.5046 2.6314 -1.3049
C -0.3113 -2.6233 0.8002
H -0.9333 -3.8215 2.4830
C 0.6245 1.2874 -0.5978
O 0.2572 -1.0926 -0.9276
H 0.4291 -0.5744 -3.4975
H -0.9714 0.3694 -1.6943
H 1.0751 3.5188 -3.2009
H 0.7531 -2.8143 0.9603
H -1.2452 -1.9022 4.0605
C 0.8320 0.1983 -2.8443
C 0.0019 -0.1857 1.3204

## COCS[C@@H]1OO[C@@]2([N+](=O)[O-])CCN[C@@H]12, C7H12N2O5S

Frequencies (harmonic, cm-1): 28, 38, 56, 62, 106, 144, 151, 188, 199, 208, 242, 308, 346, 374, 396, 405, 446, 484, 511, 569, 648, 654, 703, 710, 800, 811, 819, 860, 880, 890, 933, 950, 954, 990, 996, 1013, 1060, 1082, 1139, 1149, 1162, 1185, 1207, 1215, 1223, 1254, 1283, 1302, 1311, 1315, 1339, 1344, 1362, 1386, 1404, 1470, 1475, 1482, 1487, 1499, 1514, 1519, 1623, 3013, 3026, 3064, 3069, 3082, 3085, 3119, 3135, 3140, 3146, 3156, 3540
Zero-point energy: 5.718 eV
Entropy at 298.15 K (vibrations below 60 cm^-1 counted as 60): 508.2 J/(mol K)
Rotational constants (GHz): 1.048, 0.336, 0.301

27
C7H12N2O5S
C -0.1030 1.9884 -0.7223
C 0.6344 2.0116 -2.0491
O 0.7882 2.0911 0.3296
C -0.7542 0.5806 -0.6313
H 1.5441 2.6046 -1.9826
N -0.3336 -0.1651 -1.8017
H 1.7306 0.1756 -1.7129
H -0.3843 -3.5317 0.8974
O 0.1590 1.2831 1.3882
C -0.1222 0.0818 0.6690
S -1.2213 -0.9258 1.6408
C 0.0253 -1.6661 2.7459
H 1.0490 0.2702 -3.3360
H -1.0594 -0.1087 -2.5036
H 1.1943 -4.2865 1.2203
H 0.5866 -0.8651 3.2175
O -1.0426 3.9540 0.1895
H -1.8377 0.6331 -0.5547
H 0.8011 -0.4656 0.4701
H -0.0538 -4.2636 2.4876
H -0.0216 2.4252 -2.8128
H -0.5564 -2.2059 3.4989
O -2.0622 2.9871 -1.4681
O 0.9454 -2.4909 2.1049
C 0.3830 -3.7099 1.6522
C 0.8716 0.5140 -2.2924
N -1.1603 3.0843 -0.6442

## COCS[C@@H]1OO[C@@]2([N+](=O)[O-])CCN[C@H]12, C7H12N2O5S

Frequencies (harmonic, cm-1): 26, 49, 80, 87, 97, 127, 145, 172, 186, 207, 259, 291, 334, 360, 372, 414, 455, 475, 541, 574, 642, 669, 688, 700, 716, 762, 791, 811, 848, 886, 915, 917, 932, 963, 990, 1018, 1054, 1128, 1137, 1169, 1170, 1185, 1219, 1234, 1261, 1267, 1287, 1298, 1305, 1313, 1336, 1340, 1358, 1387, 1401, 1470, 1488, 1489, 1496, 1499, 1509, 1520, 1617, 3014, 3025, 3033, 3080, 3084, 3094, 3098, 3137, 3144, 3155, 3160, 3521
Zero-point energy: 5.702 eV
Entropy at 298.15 K (vibrations below 60 cm^-1 counted as 60): 506.5 J/(mol K)
Rotational constants (GHz): 1.031, 0.375, 0.357

27
C7H12N2O5S
O -0.9921 0.2542 -2.6309
C -0.4741 2.7548 -1.5319
O -2.7340 0.1908 -1.3418
H -1.1232 2.9373 -2.3830
C -0.6735 -2.4505 1.6158
C 0.9794 2.3135 -1.9581
N 1.3402 1.0630 -1.2344
C -0.0050 0.0417 0.8300
N -1.6218 0.5694 -1.6244
H 1.0461 2.1416 -3.0277
H 1.6859 3.0948 -1.6859
O 0.3513 -2.5103 2.5575
H 1.8641 -3.0991 1.2642
C 1.3848 -3.4087 2.1943
H -1.5035 -1.9170 2.0705
H 0.6568 -0.0628 1.6881
H -0.9996 -3.4446 1.2983
O -1.6981 1.7309 0.4335
H 2.1095 -3.3965 3.0017
H 0.9884 -4.4203 2.0751
H 0.7088 1.9611 0.4915
C -0.9332 1.5799 -0.6804
O -1.2044 0.6252 1.3740
S -0.2265 -1.5834 0.0778
H -0.4499 3.6427 -0.9042
H 1.1049 0.2785 -1.8307
C 0.4188 1.1140 -0.1388